**Bond dissociation enthalpy by substituent, computed (isolated molecules, 298.15 K, ±0.5 kcal/mol)**

substituent	molecule	product	bond dissociation enthalpy (kcal/mol)
dimethylamino	CN(C)CC(O)CC(=O)O	CN(C)C[CH]CC(=O)O + [OH]	95.4
mercapto	O=C(O)CC(O)CS	O=C(O)C[CH]CS + [OH]	96.6
fluoro	O=C(O)CC(O)CF	O=C(O)C[CH]CF + [OH]	97.8
formyl	O=CCC(O)CC(=O)O	O=CC[CH]CC(=O)O + [OH]	97.9
ethyl	CCCC(O)CC(=O)O	CCC[CH]CC(=O)O + [OH]	98.0
methyl	CCC(O)CC(=O)O	CC[CH]CC(=O)O + [OH]	98.1
methoxy	COCC(O)CC(=O)O	COC[CH]CC(=O)O + [OH]	98.3
carboxy	O=C(O)CC(O)CC(=O)O	O=C(O)C[CH]CC(=O)O + [OH]	98.5

substituent	molecule	product	bond dissociation enthalpy (kcal/mol)
ethynyl	C#CCC(C)CN(C)C	C#C[CH]C(C)CN(C)C + [H]	90.1
formyl	CC(CC=O)CN(C)C	CC([CH]C=O)CN(C)C + [H]	90.6
acetyl	CC(=O)CC(C)CN(C)C	CC(=O)[CH]C(C)CN(C)C + [H]	92.9
hydroxy	CC(CO)CN(C)C	CC([CH]O)CN(C)C + [H]	93.2
carboxy	CC(CC(=O)O)CN(C)C	CC([CH]C(=O)O)CN(C)C + [H]	94.9
bromo	CC(CBr)CN(C)C	CC([CH]Br)CN(C)C + [H]	99.4
isopropyl	CC(C)CC(C)CN(C)C	CC(C)[CH]C(C)CN(C)C + [H]	99.4
fluoro	CC(CF)CN(C)C	CC([CH]F)CN(C)C + [H]	99.8

substituent	molecule	product	bond dissociation enthalpy (kcal/mol)
methylsulfonyl	CCCC(=O)CS(C)(=O)=O	CC[CH]C(=O)CS(C)(=O)=O + [H]	91.3
dimethylamino	CCCC(=O)CN(C)C	CC[CH]C(=O)CN(C)C + [H]	91.3
methylperoxy	CCCC(=O)COOC	CC[CH]C(=O)COOC + [H]	91.4
benzyl	CCCC(=O)CCc1ccccc1	CC[CH]C(=O)CCc1ccccc1 + [H]	91.6
acetyl	CCCC(=O)CC(C)=O	CC[CH]C(=O)CC(C)=O + [H]	91.7
methylthio	CCCC(=O)CSC	CC[CH]C(=O)CSC + [H]	91.8
mercapto	CCCC(=O)CS	CC[CH]C(=O)CS + [H]	91.8
H	CCCC(C)=O	CC[CH]C(C)=O + [H]	92.0